Conformers, computed (isolated molecules, atoms numbered as in the SMILES, hydrogens last, from a machine-learned potential, ±0.1 kcal/mol):

**CCOCS(=O)(=O)c1nccc2oc3cccc(CO)c3c12**

conformer: shape | relative energy (kcal/mol)
1: C1-C2-O3-C4 -173°; C2-O3-C4-S5 -78°; O3-C4-S5-O6 -156°; C4-S5-C8-N9 19°; C17-C18-C19-O20 -75°; hydrogen bond O20-H···O7 1.92 Å | 0.00
2: C1-C2-O3-C4 174°; C2-O3-C4-S5 80°; O3-C4-S5-O6 145°; C4-S5-C8-N9 11°; C17-C18-C19-O20 106°; hydrogen bond O20-H···O7 1.87 Å | 0.63
3: C1-C2-O3-C4 -179°; C2-O3-C4-S5 88°; O3-C4-S5-O6 -179°; C4-S5-C8-N9 21°; C17-C18-C19-O20 23° | 0.88
4: C1-C2-O3-C4 104°; C2-O3-C4-S5 -91°; O3-C4-S5-O6 -152°; C4-S5-C8-N9 -4°; C17-C18-C19-O20 -97°; hydrogen bond O20-H···O7 1.87 Å | 1.81
5: C1-C2-O3-C4 -49°; C2-O3-C4-S5 -74°; O3-C4-S5-O6 72°; C4-S5-C8-N9 12°; C17-C18-C19-O20 -81°; hydrogen bond O20-H···O6 1.90 Å | 1.84

**CCOCS[C@]1(NN)CC[C@]1(Cl)P(C)C**

1: C1-C2-O3-C4 -179°; C2-O3-C4-S5 -178°; O3-C4-S5-C6 -63°; C4-S5-C6-N7 79°; S5-C6-N7-N8 47° | 0.00
2: C1-C2-O3-C4 73°; C2-O3-C4-S5 -90°; O3-C4-S5-C6 -147°; C4-S5-C6-N7 -53°; S5-C6-N7-N8 -49° | 1.56
3: C1-C2-O3-C4 -71°; C2-O3-C4-S5 -165°; O3-C4-S5-C6 87°; C4-S5-C6-N7 100°; S5-C6-N7-N8 -57° | 2.69
4: C1-C2-O3-C4 73°; C2-O3-C4-S5 145°; O3-C4-S5-C6 -88°; C4-S5-C6-N7 45°; S5-C6-N7-N8 64°; hydrogen bond N8-H···O3 2.23 Å | 2.71
5: C1-C2-O3-C4 -180°; C2-O3-C4-S5 -178°; O3-C4-S5-C6 -68°; C4-S5-C6-N7 108°; S5-C6-N7-N8 -56°; hydrogen bond N8-H···O3 2.29 Å | 2.93

**CCOCSC[C@]1(C)C[C@]1(Br)[C@H](C)c1onnc1O**

1: C1-C2-O3-C4 -178°; C2-O3-C4-S5 73°; O3-C4-S5-C6 50°; C4-S5-C6-C7 66°; S5-C6-C7-C8 62° | 0.00
2: C1-C2-O3-C4 -179°; C2-O3-C4-S5 178°; O3-C4-S5-C6 -78°; C4-S5-C6-C7 138°; S5-C6-C7-C8 125°; hydrogen bond O19-H···O3 1.90 Å | 0.43
3: C1-C2-O3-C4 174°; C2-O3-C4-S5 -178°; O3-C4-S5-C6 51°; C4-S5-C6-C7 66°; S5-C6-C7-C8 65° | 0.62
4: C1-C2-O3-C4 -75°; C2-O3-C4-S5 -177°; O3-C4-S5-C6 -63°; C4-S5-C6-C7 -67°; S5-C6-C7-C8 135° | 3.77
5: C1-C2-O3-C4 176°; C2-O3-C4-S5 75°; O3-C4-S5-C6 170°; C4-S5-C6-C7 69°; S5-C6-C7-C8 56° | 4.45